**Conformers (computed, isolated molecules, atoms numbered as in the SMILES, hydrogens last, ±0.4 kJ/mol)**

CC[C@@H]1C[C@@H](N)[C@@](C)(NN)[C@H](C(N)=O)C1:

conformer	shape	relative energy (kJ/mol)
1	C1-C2-C3-C4 -175°; C4-C5-N6-H25 -68°; C5-C7-N9-N10 -56°; C7-N9-N10-H31 89°; C7-C11-C12-N13 52°; C2 on C3 equatorial; N6 on C5 axial; C8 on C7 axial; N9 on C7 equatorial; C12 on C11 equatorial	0.00
2	C1-C2-C3-C4 -175°; C4-C5-N6-H25 -151°; C5-C7-N9-N10 -61°; C7-N9-N10-H31 27°; C7-C11-C12-N13 58°; C2 on C3 equatorial; N6 on C5 axial; C8 on C7 axial; N9 on C7 equatorial; C12 on C11 equatorial	5.98
3	C1-C2-C3-C4 61°; C4-C5-N6-H25 -78°; C5-C7-N9-N10 -68°; C7-N9-N10-H31 38°; C7-C11-C12-N13 60°; C2 on C3 equatorial; N6 on C5 axial; C8 on C7 axial; N9 on C7 equatorial; C12 on C11 equatorial; hydrogen bond N9-H···N6 2.23 Å	9.98
4	C1-C2-C3-C4 -62°; C4-C5-N6-H25 -70°; C5-C7-N9-N10 -65°; C7-N9-N10-H31 156°; C7-C11-C12-N13 177°; C2 on C3 equatorial; N6 on C5 axial; C8 on C7 axial; N9 on C7 equatorial; C12 on C11 equatorial; hydrogen bond N9-H···O14 2.10 Å	10.15
5	C1-C2-C3-C4 64°; C4-C5-N6-H25 69°; C5-C7-N9-N10 -60°; C7-N9-N10-H31 -154°; C7-C11-C12-N13 55°; C2 on C3 equatorial; N6 on C5 axial; C8 on C7 axial; N9 on C7 equatorial; C12 on C11 equatorial	19.79

CC[C@@H]1C[C@@H](N)[C@](C)(NN)[C@@H](C(N)=O)C1:

conformer	shape	relative energy (kJ/mol)
1	C1-C2-C3-C4 -61°; C4-C5-N6-H25 -75°; C5-C7-N9-N10 -61°; C7-N9-N10-H31 36°; C7-C11-C12-N13 -47°; C2 on C3 axial; N6 on C5 equatorial; C8 on C7 axial; N9 on C7 equatorial; C12 on C11 equatorial	0.00
2	C1-C2-C3-C4 -172°; C4-C5-N6-H25 -64°; C5-C7-N9-N10 -41°; C7-N9-N10-H31 45°; C7-C11-C12-N13 -66°	14.69
3	C1-C2-C3-C4 -65°; C4-C5-N6-H25 63°; C5-C7-N9-N10 62°; C7-N9-N10-H31 -34°; C7-C11-C12-N13 -108°; C2 on C3 equatorial; N6 on C5 axial; C8 on C7 equatorial; N9 on C7 axial; C12 on C11 axial; hydrogen bond N6-H···O14 2.03 Å	17.39
4	C1-C2-C3-C4 -58°; C4-C5-N6-H25 -52°; C5-C7-N9-N10 -71°; C7-N9-N10-H31 150°; C7-C11-C12-N13 112°	21.28
5	C1-C2-C3-C4 59°; C4-C5-N6-H25 -162°; C5-C7-N9-N10 -75°; C7-N9-N10-H31 -88°; C7-C11-C12-N13 62°; C2 on C3 equatorial; N6 on C5 axial; C8 on C7 equatorial; N9 on C7 axial; C12 on C11 axial; hydrogen bond N13-H···N6 1.97 Å	26.86

CC[C@@H]1C[C@@H](N)[C@](C)(NN)[C@H](C(N)=O)C1:

conformer	shape	relative energy (kJ/mol)
1	C1-C2-C3-C4 -64°; C4-C5-N6-H25 -163°; C5-C7-N9-N10 72°; C7-N9-N10-H31 -152°; C7-C11-C12-N13 129°; C2 on C3 equatorial; N6 on C5 axial; C8 on C7 equatorial; N9 on C7 axial; C12 on C11 equatorial; hydrogen bond N9-H···O14 2.05 Å	0.00
2	C1-C2-C3-C4 -174°; C4-C5-N6-H25 67°; C5-C7-N9-N10 70°; C7-N9-N10-H31 -151°; C7-C11-C12-N13 131°; C2 on C3 equatorial; N6 on C5 axial; C8 on C7 equatorial; N9 on C7 axial; C12 on C11 equatorial; hydrogen bond N9-H···O14 2.04 Å	7.70
3	C1-C2-C3-C4 62°; C4-C5-N6-H25 67°; C5-C7-N9-N10 70°; C7-N9-N10-H31 -151°; C7-C11-C12-N13 130°; C2 on C3 equatorial; N6 on C5 axial; C8 on C7 equatorial; N9 on C7 axial; C12 on C11 equatorial; hydrogen bond N9-H···O14 2.05 Å	11.12
4	C1-C2-C3-C4 -174°; C4-C5-N6-H25 -44°; C5-C7-N9-N10 171°; C7-N9-N10-H31 -80°; C7-C11-C12-N13 106°; C2 on C3 equatorial; N6 on C5 axial; C8 on C7 equatorial; N9 on C7 axial; C12 on C11 equatorial; hydrogen bond N10-H···O14 2.01 Å	12.90
5	C1-C2-C3-C4 -174°; C4-C5-N6-H25 -167°; C5-C7-N9-N10 64°; C7-N9-N10-H31 -86°; C7-C11-C12-N13 -87°; C2 on C3 equatorial; N6 on C5 axial; C8 on C7 equatorial; N9 on C7 axial; C12 on C11 equatorial	13.77

CC[C@@H]1C[C@@H](N)[C@@H](CNO)[C@@H](N)[C@H]1S(C)(=O)=O:

conformer	shape	relative energy (kJ/mol)
1	C1-C2-C3-C4 -59°; C4-C5-N6-H27 -54°; C5-C7-C8-N9 -58°; C7-C8-N9-O10 75°; C8-N9-O10-H33 124°; C2 on C3 equatorial; N6 on C5 axial; C8 on C7 equatorial; N12 on C11 axial; S14 on C13 equatorial; hydrogen bond N12-H···N6 2.26 Å	0.00
2	C1-C2-C3-C4 61°; C4-C5-N6-H27 -55°; C5-C7-C8-N9 -63°; C7-C8-N9-O10 171°; C8-N9-O10-H33 124°; C2 on C3 equatorial; N6 on C5 axial; C8 on C7 equatorial; N12 on C11 axial; S14 on C13 equatorial; hydrogen bond N12-H···N6 2.16 Å	0.96
3	C1-C2-C3-C4 58°; C4-C5-N6-H27 59°; C5-C7-C8-N9 -70°; C7-C8-N9-O10 -79°; C8-N9-O10-H33 131°; C2 on C3 equatorial; N6 on C5 axial; C8 on C7 equatorial; N12 on C11 axial; S14 on C13 equatorial; hydrogen bond N6-H···N12 2.24 Å	1.43
4	C1-C2-C3-C4 56°; C4-C5-N6-H27 -163°; C5-C7-C8-N9 -47°; C7-C8-N9-O10 -72°; C8-N9-O10-H33 128°; C2 on C3 equatorial; N6 on C5 axial; C8 on C7 equatorial; N12 on C11 axial; S14 on C13 equatorial; hydrogen bond N12-H···N6 2.18 Å	9.34
5	C1-C2-C3-C4 65°; C4-C5-N6-H27 31°; C5-C7-C8-N9 -165°; C7-C8-N9-O10 177°; C8-N9-O10-H33 121°; C2 on C3 equatorial; N6 on C5 axial; C8 on C7 equatorial; N12 on C11 axial; S14 on C13 equatorial; hydrogen bond N12-H···N6 2.27 Å; hydrogen bond N12-H···O16 2.18 Å	12.33